Bonds broken and formed (computed, gas phase, 298.15 K, bond dissociation enthalpies in kJ/mol, ±2 kJ/mol)

C#CCC(C)S + C -> C#CCC(C)C + S: ΔH -3 kJ/mol
  broken: C-S in C#CCC(C)S 314, C-H in C 438
  formed: C-C in C#CCC(C)C 375, S-H in S 380

O=C(O)CCC(=NO)c1ccncc1 + [H][H] -> c1ccncc1 + O=C(O)CCC=NO: ΔH -14 kJ/mol
  broken: C-C in O=C(O)CCC(=NO)c1ccncc1 456, H-H in [H][H] 435
  formed: C-H in c1ccncc1 468, C-H in O=C(O)CCC=NO 437

CC(=O)OC1CC(Br)CO1 + [H][H] -> C + O=COC1CC(Br)CO1: ΔH -22 kJ/mol
  broken: C-C in CC(=O)OC1CC(Br)CO1 389, H-H in [H][H] 435
  formed: C-H in C 438, C-H in O=COC1CC(Br)CO1 408